**Bond dissociation enthalpies of C=CC=CCSC, calculated (gas phase, 298.15 K, ±1.8 kJ/mol)**

bond	radicals formed	bond dissociation enthalpy (kJ/mol)
C-C	[CH]=C (vinyl radical) + [CH]=CCSC	488
C-C	[CH]=CC=C + [CH2]SC	399
C-S	[CH2]C=CC=C + C[S]	227
C-S	C=CC=CC[S] + [CH3] (methyl radical)	314
C-H	[CH]=CC=CCSC + [H] (hydrogen atom)	468
C-H	C=[C]C=CCSC + [H] (hydrogen atom)	427
C-H	C=C[C]=CCSC + [H] (hydrogen atom)	429
C-H	C=CC=[C]CSC + [H] (hydrogen atom)	462
C-H	C=CC=C[CH]SC + [H] (hydrogen atom)	328
C-H	[CH2]SCC=CC=C + [H] (hydrogen atom)	394